Calculated positions (Å) and forces (meV/Å, ±9), distorted molecules. Atoms in the order of the SMILES, hydrogens last

# N#Cc1ccc(-c2cccc(CC(=O)O)c2)cc1

Energy above the relaxed shape: 10267 meV

atom x y z Fx Fy Fz
N1 -6.563 -0.321 1.483 5659 -671 -1538
C2 -5.390 -0.428 1.157 -4199 888 888
C3 -3.964 -0.398 0.754 -6046 -1704 -4786
C4 -3.026 -0.194 1.561 3532 1423 3052
C5 -1.757 -0.167 1.096 305 345 -318
C6 -1.498 -0.343 -0.179 4702 -4393 -6317
C7 0.022 -0.631 -0.701 -1648 10276 5805
C8 0.598 -1.401 -1.596 -27917 -5011 5867
C9 1.626 -1.528 -1.965 28778 -954 -9577
C10 2.570 -0.491 -1.487 3752 -2811 -2749
C11 2.252 0.431 -0.584 -1720 3465 249
C12 3.179 1.574 -0.129 -1154 -6406 3759
C13 3.353 1.395 1.466 3814 4702 -5328
O14 2.757 0.858 2.274 -2709 -2677 3292
O15 4.488 2.198 1.709 -470 -1317 2673
C16 0.853 0.565 -0.289 -209 -4659 -46
C17 -2.473 -0.782 -1.175 5446 3411 6787
C18 -3.560 -0.695 -0.580 -13581 -1559 -1650
H19 -3.176 0.099 2.505 -704 573 3614
H20 -0.964 -0.022 1.699 2378 494 2197
H21 -0.121 -2.313 -1.837 765 1561 -38
H22 2.069 -2.299 -2.707 -1013 1354 1458
H23 3.682 -0.525 -1.872 -2248 -40 774
H24 2.829 2.470 -0.328 -1816 4291 -840
H25 4.140 1.466 -0.455 2385 -259 -1229
H26 4.665 2.072 2.705 -275 469 -2092
H27 0.524 1.223 0.494 -289 415 -124
H28 -2.293 -1.108 -2.042 1477 -2086 -6504
H29 -4.656 -1.006 -1.421 3004 875 2726

# CC/C=C\OCc1ccc(F)cc1

Energy above the relaxed shape: 8769 meV

atom x y z Fx Fy Fz
C1 2.528 -2.803 -2.002 -3741 -12480 16086
C2 1.561 -2.288 -0.912 6281 -961 5496
C3 0.236 -1.836 -1.226 2902 2147 329
C4 0.041 -0.527 -1.466 -3378 -2562 -54
O5 0.766 0.481 -1.170 2143 2669 1476
C6 -0.026 1.753 -0.822 7811 -1360 4071
C7 -0.735 1.529 0.484 762 3031 961
C8 -1.928 2.404 0.593 3722 -5438 3530
C9 -2.593 2.235 1.796 2396 -1123 724
C10 -2.039 1.513 2.947 2722 1109 -7131
F11 -2.808 1.517 3.928 -1975 -623 4203
C12 -0.741 0.871 2.856 -6254 5106 -8291
C13 -0.026 0.976 1.670 -6750 2508 -1998
H14 3.479 -3.252 -1.367 -2264 1038 -1974
H15 2.099 -3.562 -2.550 -1014 -2346 -807
H16 2.787 -2.285 -2.594 6199 13272 -13178
H17 2.373 -1.478 -0.309 -2935 -1556 -1584
H18 1.710 -3.242 0.131 -1086 2466 -3106
H19 -0.259 -2.557 -1.734 -2498 -1715 -1253
H20 -0.962 -0.352 -1.796 -667 755 -609
H21 -0.440 1.799 -1.679 -4553 1200 -5317
H22 0.945 2.568 -0.977 -2857 -1945 1272
H23 -2.267 2.758 -0.289 -1468 1571 -2293
H24 -3.539 2.622 1.829 -2286 970 830
H25 -0.409 0.628 3.658 4429 -3671 9294
H26 0.831 0.514 1.574 4359 -2065 -676

# C/C(=C/Cc1ccccc1)N(C)C

Energy above the relaxed shape: 2007 meV

atom x y z Fx Fy Fz
C1 -2.741 0.867 -0.857 -594 384 -348
C2 -1.456 0.802 -0.067 -4243 -792 -537
C3 -0.313 0.652 -0.674 383 333 572
C4 0.913 0.572 0.043 4671 136 2798
C5 1.897 -0.565 -0.433 -2229 2129 89
C6 1.556 -1.905 -0.186 -3347 3978 2400
C7 2.287 -2.843 -0.689 1574 -5758 -525
C8 3.410 -2.618 -1.484 938 -1241 -166
C9 3.759 -1.316 -1.692 379 1851 -1685
C10 2.948 -0.229 -1.232 -130 -7413 1348
N11 -1.705 0.805 1.288 3116 2739 2545
C12 -2.914 0.290 1.816 -13 -8 801
C13 -1.361 2.247 1.863 -2147 -3363 200
H14 -2.515 0.931 -1.897 116 -59 -856
H15 -3.331 1.778 -0.630 309 -418 138
H16 -3.423 0.007 -0.726 473 314 138
H17 -0.305 0.692 -1.705 101 7 -2008
H18 0.750 0.316 1.155 -133 697 -1531
H19 1.550 1.608 0.045 -1456 -2234 -87
H20 0.637 -2.083 0.442 1169 -2 -735
H21 2.001 -3.886 -0.383 480 880 -725
H22 4.013 -3.491 -1.883 -826 1335 515
H23 4.555 -1.039 -2.410 -245 -427 693
H24 3.159 0.675 -1.465 1369 5842 -1429
H25 -2.814 0.236 2.926 -245 149 -811
H26 -3.030 -0.716 1.454 -295 -454 -93
H27 -3.777 0.886 1.528 -473 56 203
H28 -2.219 2.844 1.578 260 789 -421
H29 -1.411 2.178 2.952 379 -76 -128
H30 -0.401 2.499 1.500 660 623 -355

# O=C[C@H](F)/C=C/CO

Energy above the relaxed shape: 3617 meV

atom x y z Fx Fy Fz
O1 -3.193 -0.055 -1.001 2412 -752 3157
C2 -2.487 0.517 -0.124 -4995 4263 -6420
C3 -1.547 0.233 0.862 2310 -9258 -1791
F4 -1.230 1.077 1.720 -325 4470 4332
C5 -0.240 -0.139 0.167 -10292 -8310 -5312
C6 0.885 0.249 0.208 10537 6806 5960
C7 2.175 -0.084 -0.461 -401 797 -1777
O8 1.929 -1.193 -1.313 925 648 -541
H9 -2.614 1.608 -0.307 362 225 852
H10 -1.984 -0.806 1.210 1027 1586 668
H11 -0.296 -1.077 -0.666 -812 2508 1887
H12 1.037 0.912 1.212 157 -577 -2451
H13 2.973 -0.289 0.292 -499 363 -703
H14 2.449 0.792 -1.197 -193 -1579 1709
H15 1.796 -1.906 -0.718 -216 -1190 430

# C=CCNC(=O)NCCl

Energy above the relaxed shape: 1535 meV

atom x y z Fx Fy Fz
C1 1.693 -2.706 0.473 4913 -5167 5496
C2 0.951 -2.014 -0.214 -6565 6145 -5819
C3 1.211 -0.528 -0.726 858 -1729 2553
N4 0.279 0.494 -0.173 2515 -2049 -841
C5 -0.793 0.625 -0.947 -2628 1513 853
O6 -1.093 0.028 -1.971 364 921 1028
N7 -1.679 1.645 -0.354 4169 -1572 -1875
C8 -1.462 2.370 0.749 4368 -2765 791
Cl9 -1.578 1.214 2.347 14 718 -321
H10 2.664 -2.345 0.846 -374 -190 -293
H11 1.386 -3.714 0.880 429 1209 -722
H12 -0.057 -2.326 -0.551 656 -211 379
H13 1.202 -0.451 -1.781 -319 -83 -919
H14 2.237 -0.398 -0.404 170 912 183
H15 0.215 0.604 0.836 -176 -40 -391
H16 -2.549 1.492 -0.635 -4516 -507 -1353
H17 -0.398 2.708 0.795 -1186 -20 259
H18 -2.171 3.055 0.855 -2693 2914 989

# C=C/C=C(\C(=O)OC(F)(F)F)[Si](C)(C)C

Energy above the relaxed shape: 9536 meV

atom x y z Fx Fy Fz
C1 2.905 0.046 3.019 3641 1447 -50
C2 2.413 0.419 1.771 -1032 -5014 6708
C3 1.145 -0.150 1.411 2446 -1703 4545
C4 0.485 0.359 0.423 -2964 -3437 -987
C5 1.066 1.246 -0.493 -11594 -9784 -3727
O6 1.616 2.146 -0.461 12962 15085 3024
O7 0.188 1.280 -1.658 877 -2381 -3825
C8 0.682 2.060 -2.874 -7725 2150 7303
F9 -0.174 1.806 -3.785 706 -2914 -3247
F10 1.887 2.189 -3.013 3986 -1128 -1921
F11 0.174 3.277 -2.533 1071 1833 644
Si12 -1.014 -0.647 -0.027 -3501 -810 -1162
C13 -1.646 -1.914 1.283 8622 4143 5139
C14 -0.907 -1.852 -1.463 -9715 5275 14
C15 -2.587 0.569 -0.338 1235 -9019 -9800
H16 2.648 -0.742 3.726 -1061 71 -659
H17 3.968 0.473 3.481 -2813 -625 -1708
H18 2.914 1.089 1.288 2501 3909 -3074
H19 0.884 -0.990 2.245 -241 1999 -2538
H20 -0.727 -2.647 1.649 -2727 1193 -1369
H21 -2.558 -2.246 1.191 -4554 -2233 -668
H22 -1.623 -1.212 2.369 -492 -1774 -2682
H23 -2.080 -2.442 -1.627 3555 1800 701
H24 -0.242 -2.475 -1.511 7041 -7156 139
H25 -0.773 -1.273 -2.333 -181 838 -1393
H26 -3.401 -0.117 -0.386 -818 -53 254
H27 -2.493 1.131 -1.222 155 608 -988
H28 -2.468 1.037 0.393 615 7680 11324

# C#CC/C=C\S[C@H](C=C)CC(=O)O

Energy above the relaxed shape: 703 meV

atom x y z Fx Fy Fz
C1 -3.712 -0.510 2.286 3422 -2877 -2870
C2 -2.911 -1.193 1.616 -3152 2883 2609
C3 -1.983 -1.870 0.771 -218 -2866 -874
C4 -1.973 -1.329 -0.630 -580 -785 1413
C5 -0.916 -1.014 -1.327 2111 513 -90
S6 0.765 -1.236 -0.756 -540 -576 -84
C7 1.453 0.417 -1.001 604 -83 -916
C8 2.898 0.268 -1.385 -612 -659 -598
C9 3.931 0.689 -0.689 1238 874 1463
C10 1.248 1.288 0.186 -836 1562 874
C11 -0.251 1.533 0.380 1138 -1802 3438
O12 -0.984 2.097 -0.329 -1430 1449 -2276
O13 -0.706 0.995 1.585 5408 -117 -998
H14 -4.349 0.039 2.875 -1025 787 900
H15 -0.988 -1.837 1.184 348 -18 209
H16 -2.309 -3.008 0.741 718 2039 12
H17 -2.916 -1.231 -1.086 -1074 236 -485
H18 -1.013 -0.571 -2.292 -26 120 -611
H19 0.922 0.809 -1.869 -75 210 16
H20 3.071 -0.289 -2.305 -66 104 115
H21 3.832 1.244 0.281 42 -624 -1079
H22 4.962 0.513 -1.025 -597 89 106
H23 1.672 0.879 1.100 -90 -223 -87
H24 1.699 2.298 0.055 -226 -629 -198
H25 -1.600 1.043 1.619 -4478 391 13

# C[S@](=O)[C@@H]1OCOO1

Energy above the relaxed shape: 2030 meV

atom x y z Fx Fy Fz
C1 1.015 1.845 -0.429 8 334 307
S2 -0.512 1.377 0.395 -37 2046 4218
O3 -0.470 2.179 2.143 230 -2459 -5016
C4 0.023 -0.366 0.665 -114 -200 509
O5 0.286 -0.996 -0.557 22 262 165
C6 -0.766 -1.939 -0.708 -142 -27 15
O7 -1.793 -1.466 0.120 37 -12 -32
O8 -0.996 -1.098 1.283 100 63 -103
H9 0.943 2.913 -0.616 34 -20 7
H10 1.851 1.644 0.239 -18 22 -34
H11 1.109 1.298 -1.364 -103 -50 67
H12 0.876 -0.354 1.348 -41 28 -89
H13 -1.137 -1.929 -1.728 2 1 -15
H14 -0.423 -2.923 -0.388 22 12 2